# Calculated bond lengths and angles (gas phase, atoms numbered as in the SMILES, hydrogens last)

## CS(=O)(=O)[C@@H]1C=C1Cl

bond,length (Å)
C1-S2,1.766
S2=O3,1.434
S2=O4,1.434
S2-C5,1.779
C5-C6,1.515
C6=C7,1.290
C7-Cl8,1.676
C7-C5,1.478

angle,value (degrees)
C1-S2-O3,108.1
C1-S2-O4,108.0
C1-S2-C5,103.6
O3-S2-O4,120.7
O3-S2-C5,107.5
O4-S2-C5,107.7
S2-C5-C6,117.0
S2-C5-C7,119.5
C6-C5-C7,51.0
C5-C6-C7,63.0
C6-C7-Cl8,150.7
C6-C7-C5,66.0
Cl8-C7-C5,143.3

## CS(=O)(=O)[C@@H]1C=C1c1ccccc1

bond,length (Å)
C1-S2,1.767
S2=O3,1.438
S2=O4,1.435
S2-C5,1.772
C5-C6,1.494
C6=C7,1.298
C7-C8,1.440
C8:C9,1.398
C9:C10,1.386
C10:C11,1.394
C11:C12,1.391
C12:C13,1.389
C7-C5,1.495
C13:C8,1.396

angle,value (degrees)
C1-S2-O3,107.6
C1-S2-O4,108.1
C1-S2-C5,104.2
O3-S2-O4,120.2
O3-S2-C5,107.4
O4-S2-C5,108.2
S2-C5-C6,120.5
S2-C5-C7,116.6
C6-C5-C7,51.5
C5-C6-C7,64.3
C6-C7-C8,154.8
C6-C7-C5,64.2
C8-C7-C5,141.0
C7-C8-C9,120.7

## C[S@@](=O)C1=C[C@@H]1C(F)F

bond,length (Å)
C1-S2,1.801
S2=O3,1.473
S2-C4,1.752
C4=C5,1.296
C5-C6,1.501
C6-C7,1.502
C7-F8,1.354
C7-F9,1.365
C6-C4,1.501

angle,value (degrees)
C1-S2-O3,107.7
C1-S2-C4,94.6
O3-S2-C4,108.4
S2-C4-C5,148.4
S2-C4-C6,146.6
C5-C4-C6,64.4
C4-C5-C6,64.4
C5-C6-C7,120.9
C5-C6-C4,51.1
C7-C6-C4,119.9
C6-C7-F8,110.8
C6-C7-F9,109.1
F8-C7-F9,107.3